## Bonds broken and formed (computed, gas phase, 298.15 K, bond dissociation enthalpies in kcal/mol, machine-learned potential, ±0.5 kcal/mol)

O=CCC=CB(O)O + chloromethane, CCl -> methane, C + O=CC(Cl)C=CB(O)O; broken H-C in O=CCC=CB(O)O 78.1, C-Cl in chloromethane, CCl 83.6; formed H-C in methane, C 104.7, C-Cl in O=CC(Cl)C=CB(O)O 60.4; ΔH 161.7 - 165.1 = -3.4 kcal/mol